# Enthalpies of homolysis (calculated, gas phase, 298.15 K, some bonds left out, from a machine-learned potential, ±0.5 kcal/mol)

## NS(=O)(=O)CCl

{"bond": "N-H", "radicals_formed": "[NH]S(=O)(=O)CCl + [H]", "enthalpy_of_homolysis_kcal_per_mol": 107.7}
{"bond": "C-H", "radicals_formed": "NS(=O)(=O)[CH]Cl + [H]", "enthalpy_of_homolysis_kcal_per_mol": 98.1}
{"bond": "C-Cl", "radicals_formed": "[CH2]S(N)(=O)=O + [Cl]", "enthalpy_of_homolysis_kcal_per_mol": 81.8}
{"bond": "N-S", "radicals_formed": "[NH2] + O=[S](=O)CCl", "enthalpy_of_homolysis_kcal_per_mol": 79.5}
{"bond": "C-S", "radicals_formed": "N[S](=O)=O + [CH2]Cl", "enthalpy_of_homolysis_kcal_per_mol": 68.4}

## CC(C)n1nnnc1F

{"bond": "C-F", "radicals_formed": "CC(C)n1[c]nnn1 + [F]", "enthalpy_of_homolysis_kcal_per_mol": 129.4}
{"bond": "C-H", "radicals_formed": "[CH2]C(C)n1nnnc1F + [H]", "enthalpy_of_homolysis_kcal_per_mol": 103.7}
{"bond": "C-H", "radicals_formed": "C[C](C)n1nnnc1F + [H]", "enthalpy_of_homolysis_kcal_per_mol": 99.2}
{"bond": "C-N", "radicals_formed": "C[CH]C + FC1=NN=N[N]1", "enthalpy_of_homolysis_kcal_per_mol": 95.2}
{"bond": "C-C", "radicals_formed": "[CH3] + C[CH]n1nnnc1F", "enthalpy_of_homolysis_kcal_per_mol": 85.8}

## CS(=O)C(O)C(O)C=O

{"bond": "O-H", "radicals_formed": "CS(=O)C(O)C([O])C=O + [H]", "enthalpy_of_homolysis_kcal_per_mol": 110.4}
{"bond": "C-H", "radicals_formed": "[CH2]S(=O)C(O)C(O)C=O + [H]", "enthalpy_of_homolysis_kcal_per_mol": 101.9}
{"bond": "C-O", "radicals_formed": "CS(=O)[CH]C(O)C=O + [OH]", "enthalpy_of_homolysis_kcal_per_mol": 97.3}
{"bond": "C-H", "radicals_formed": "CS(=O)C(O)C(O)[C]=O + [H]", "enthalpy_of_homolysis_kcal_per_mol": 93.1}
{"bond": "C-H", "radicals_formed": "CS(=O)[C](O)C(O)C=O + [H]", "enthalpy_of_homolysis_kcal_per_mol": 92.7}
{"bond": "C-O", "radicals_formed": "CS(=O)C(O)[CH]C=O + [OH]", "enthalpy_of_homolysis_kcal_per_mol": 87.7}
{"bond": "C-C", "radicals_formed": "CS(=O)C(O)[CH]O + [CH]=O", "enthalpy_of_homolysis_kcal_per_mol": 78.7}
{"bond": "C-H", "radicals_formed": "CS(=O)C(O)[C](O)C=O + [H]", "enthalpy_of_homolysis_kcal_per_mol": 77.9}
{"bond": "C-C", "radicals_formed": "CS(=O)[CH]O + O=C[CH]O", "enthalpy_of_homolysis_kcal_per_mol": 66.1}
{"bond": "C-S", "radicals_formed": "[CH3] + O=CC(O)C(O)[S]=O", "enthalpy_of_homolysis_kcal_per_mol": 57.1}
{"bond": "C-S", "radicals_formed": "C[S]=O + O=CC(O)[CH]O", "enthalpy_of_homolysis_kcal_per_mol": 51.4}

## CCCNS(=O)(=O)CC

{"bond": "C-H", "radicals_formed": "[CH2]CS(=O)(=O)NCCC + [H]", "enthalpy_of_homolysis_kcal_per_mol": 101.8}
{"bond": "C-H", "radicals_formed": "[CH2]CCNS(=O)(=O)CC + [H]", "enthalpy_of_homolysis_kcal_per_mol": 101.7}
{"bond": "C-H", "radicals_formed": "C[CH]S(=O)(=O)NCCC + [H]", "enthalpy_of_homolysis_kcal_per_mol": 100.1}
{"bond": "N-H", "radicals_formed": "CCC[N]S(=O)(=O)CC + [H]", "enthalpy_of_homolysis_kcal_per_mol": 99.7}
{"bond": "C-H", "radicals_formed": "C[CH]CNS(=O)(=O)CC + [H]", "enthalpy_of_homolysis_kcal_per_mol": 99.6}
{"bond": "C-H", "radicals_formed": "CC[CH]NS(=O)(=O)CC + [H]", "enthalpy_of_homolysis_kcal_per_mol": 94.6}
{"bond": "C-C", "radicals_formed": "[CH2]S(=O)(=O)NCCC + [CH3]", "enthalpy_of_homolysis_kcal_per_mol": 93.1}
{"bond": "C-C", "radicals_formed": "[CH3] + [CH2]CNS(=O)(=O)CC", "enthalpy_of_homolysis_kcal_per_mol": 90.5}
{"bond": "C-N", "radicals_formed": "[CH2]CC + CCS([NH])(=O)=O", "enthalpy_of_homolysis_kcal_per_mol": 88.6}
{"bond": "C-C", "radicals_formed": "[CH2]C + [CH2]NS(=O)(=O)CC", "enthalpy_of_homolysis_kcal_per_mol": 84.7}
{"bond": "N-S", "radicals_formed": "CCC[NH] + CC[S](=O)=O", "enthalpy_of_homolysis_kcal_per_mol": 74.8}
{"bond": "C-S", "radicals_formed": "CCCN[S](=O)=O + [CH2]C", "enthalpy_of_homolysis_kcal_per_mol": 74.7}